# Conformers (computed, isolated molecules, atoms numbered as in the SMILES, hydrogens last, from a machine-learned potential, ±0.4 kJ/mol)

## C/N=C(/C)c1ccc(OC)cc1

conformer	shape	ΔE (kJ/mol)
1	N2-C3-C5-C6 -56°; C7-C8-O9-C10 1°	0.0
2	N2-C3-C5-C6 56°; C7-C8-O9-C10 179°	0.0

## C/N=C(/C)c1ccco1

conformer	shape	ΔE (kJ/mol)
1	N2-C3-C5-C6 16°	0.0
2	N2-C3-C5-C6 -180°	3.1